Tautomers (computed, gas phase, 298.15 K, ±0.02 eV):

| tautomer A | tautomer B | ΔH (A to B) (eV) | ΔG (A to B) (eV) |
| --- | --- | --- | --- |
| CN(CS)C(O)=CC(C)(C)C | CN(CS)C(=O)CC(C)(C)C | -1.051 | -1.044 |
| CCC(N)C=C(O)OC | CCC(N)CC(=O)OC | -0.975 | -1.008 |